## Calculated electron affinities of radicals (isolated molecules, 298.15 K, machine-learned potential, ±0.5 kcal/mol)

radical,anion,electron affinity (kcal/mol)
CS(=O)[C]1COOC1,CS(=O)[C-]1COOC1,47.3
[CH2]C(=O)Nc1ccc2nc(CO)[nH]c2c1,[CH2-]C(=O)Nc1ccc2nc(CO)[nH]c2c1,47.6
[CH2]S(=O)C1COOC1,[CH2-]S(=O)C1COOC1,50.3
NCCC=CC(=O)O[O],NCCC=CC(=O)O[O-],55.0
[CH2]C(=O)Nc1ccnc(S)n1,[CH2-]C(=O)Nc1ccnc(S)n1,56.5
CC(=O)[N]c1ccc2nc(CO)[nH]c2c1,CC(=O)[N-]c1ccc2nc(CO)[nH]c2c1,61.9
CC(=O)Nc1ccc2nc(C[O])[nH]c2c1,CC(=O)Nc1ccc2nc(C[O-])[nH]c2c1,63.9
CC(=O)Nc1ccnc([S])n1,CC(=O)Nc1ccnc([S-])n1,67.3
CC(=O)Nc1ccc2c(c1)[N]C(CO)=N2,CC(=O)Nc1ccc2nc(CO)[n-]c2c1,80.4
CC(=O)[N]c1ccnc(S)n1,CC(=O)[N-]c1ccnc(S)n1,82.8